Calculated isomers of C11H13NS (isolated molecules, 298.15 K, ±0.01 eV):

isomer: enthalpy above the lowest of these (eV)
C(=C\C1CCC1)/C=N/c1cccs1: 0.000
C(=C/C1CCC1)/C=N/c1cccs1: 0.153
C(/C=C/C1CCC1)=N/c1cccs1: 0.200
C(=C/C1CCC1)/C=N\c1cccs1: 0.284